## Enthalpies of isomers (calculated, gas phase, 298.15 K)

### C6H7F3O2S (±0.01 eV)

isomer: ΔH relative to the lowest isomer listed (eV)
C=C[C@H](O/C=C\S)OC(F)(F)F: 0.000
C=C[C@H](O/C=C/S)OC(F)(F)F: 0.080

### C5H11OP (±0.014 eV)

C/C(=C/O)P(C)C: 0.000
CP(C)/C=C/CO: 0.369
C=COCP(C)C: 0.645

### C9H12FN2OP (±0.03 eV)

CP(C)c1cccnc1NC(=O)CF: 0.000
CP(C)c1ccnc(CF)c1/C=N/O: 2.177